## Conformers (computed, gas phase, atoms numbered as in the SMILES, hydrogens last, from a machine-learned potential, ±0.004 eV)

### C(=C/C1CC1)/CC1CCC1

conformer	shape	relative energy (eV)
1	C1-C2-C3-C4 147°; C2-C1-C6-C7 105°; C1-C6-C7-C8 -68°	0.000
2	C1-C2-C3-C4 -130°; C2-C1-C6-C7 -108°; C1-C6-C7-C8 174°	0.079
3	C1-C2-C3-C4 123°; C2-C1-C6-C7 -116°; C1-C6-C7-C8 -66°	0.081
4	C1-C2-C3-C4 56°; C2-C1-C6-C7 -121°; C1-C6-C7-C8 -171°	0.082
5	C1-C2-C3-C4 148°; C2-C1-C6-C7 114°; C1-C6-C7-C8 172°	0.096

### C(=C\C1CC1)/CC1CCC1

conformer	shape	relative energy (eV)
1	C1-C2-C3-C4 -147°; C2-C1-C6-C7 -115°; C1-C6-C7-C8 52°	0.000
2	C1-C2-C3-C4 -92°; C2-C1-C6-C7 -114°; C1-C6-C7-C8 66°	0.005
3	C1-C2-C3-C4 22°; C2-C1-C6-C7 -115°; C1-C6-C7-C8 70°	0.011
4	C1-C2-C3-C4 33°; C2-C1-C6-C7 -115°; C1-C6-C7-C8 173°	0.041
5	C1-C2-C3-C4 38°; C2-C1-C6-C7 113°; C1-C6-C7-C8 53°	0.074

### C(=C/C1CCC1)/C[C@H]1CO1

conformer	shape	relative energy (eV)
1	C1-C2-C3-C4 -130°; C2-C1-C7-C8 115°; C1-C7-C8-C9 92°	0.000
2	C1-C2-C3-C4 -128°; C2-C1-C7-C8 -120°; C1-C7-C8-C9 -144°	0.001
3	C1-C2-C3-C4 -134°; C2-C1-C7-C8 -102°; C1-C7-C8-C9 95°	0.003
4	C1-C2-C3-C4 -129°; C2-C1-C7-C8 124°; C1-C7-C8-C9 -26°	0.005
5	C1-C2-C3-C4 -131°; C2-C1-C7-C8 -118°; C1-C7-C8-C9 95°	0.007

### C(=C\C1CCC1)/C[C@H]1CO1

conformer	shape	relative energy (eV)
1	C1-C2-C3-C4 -128°; C2-C1-C7-C8 -120°; C1-C7-C8-C9 -144°	0.000
2	C1-C2-C3-C4 128°; C2-C1-C7-C8 116°; C1-C7-C8-C9 92°	0.005
3	C1-C2-C3-C4 10°; C2-C1-C7-C8 -120°; C1-C7-C8-C9 -144°	0.019
4	C1-C2-C3-C4 -52°; C2-C1-C7-C8 -120°; C1-C7-C8-C9 -143°	0.085